Calculated conformers of COc1ccc(-c2ccc(CC(C)=O)o2)cc1 (gas phase, atoms numbered as in the SMILES, hydrogens last, from a machine-learned potential, ±0.4 kJ/mol):

conformer	shape	relative energy (kJ/mol)
1	C1-O2-C3-C4 -179°; C5-C6-C7-C8 -1°; C9-C10-C11-C12 -116°; C10-C11-C12-C13 40°	0.00
2	C1-O2-C3-C4 1°; C5-C6-C7-C8 4°; C9-C10-C11-C12 116°; C10-C11-C12-C13 -39°	0.91
3	C1-O2-C3-C4 0°; C5-C6-C7-C8 -175°; C9-C10-C11-C12 -92°; C10-C11-C12-C13 -44°	1.19
4	C1-O2-C3-C4 1°; C5-C6-C7-C8 3°; C9-C10-C11-C12 -92°; C10-C11-C12-C13 -49°	1.80